Relaxed molecules, calculated positions (Å). Atoms in no particular order

atom  x (Å)   y (Å)   z (Å)
H1    1.157   1.566   0.926
C2    0.528   0.777   0.508
Br3   -1.419  -1.547  -0.632
H4    -2.461  0.101   0.915
H5    2.463   0.926   -1.276
H6    -1.532  -1.121  1.817
H7    1.645   -1.305  -1.058
H8    0.375   0.373   -2.293
Si9   1.240   0.105   -1.135
N10   -0.490  0.533   1.229
C11   -1.507  -0.408  1.000

Bonds of each atom but hydrogen, with their lengths:
C2: H1 1.092, Si9 1.913, N10 1.271
Br3: C11 1.992
Si9: C2 1.913, H5 1.480, H7 1.469, H8 1.470
N10: C2 1.271, C11 1.404
C11: Br3 1.992, H4 1.085, H6 1.085, N10 1.404

Double bond: C2=N10

C2=N10 Z: Si9 and C11 on the same side

SMILES: [SiH3]/C=N\CBr

Atoms in the order of the SMILES: Si9, C2, N10, C11, Br3

---

atom  x (Å)   y (Å)   z (Å)
H1    0.617   -0.211  1.481
H2    -0.377  1.255   1.643
N3    1.059   1.731   -0.581
O4    1.945   -1.159  -0.579
H5    1.362   -0.925  -3.454
H6    0.118   0.333   -3.241
C7    -1.779  -0.920  2.261
F8    -2.011  0.065   3.135
C9    1.027   -0.101  -2.829
H10   -0.868  0.994   -0.913
F11   -0.855  -1.711  2.806
S12   0.660   -0.840  -1.229
F13   -2.890  -1.613  2.107
C14   0.036   0.691   -0.386
O15   1.777   1.869   0.383
C16   -0.220  0.347   1.063
O17   -1.410  -0.452  1.057
H18   1.809   0.644   -2.724

Bonds of each atom but hydrogen, with their lengths:
N3: C14 1.472, O15 1.210
O4: S12 1.475
C7: F8 1.337, F11 1.333, F13 1.318, O17 1.343
F8: C7 1.337
C9: H5 1.087, H6 1.088, S12 1.800, H18 1.085
F11: C7 1.333
S12: O4 1.475, C9 1.800, C14 1.856
F13: C7 1.318
C14: N3 1.472, H10 1.089, S12 1.856, C16 1.511
O15: N3 1.210
C16: H1 1.089, H2 1.089, C14 1.511, O17 1.433
O17: C7 1.343, C16 1.433

Double bonds: N3=O15, O4=S12

C14 [C@@H]: H10, C16, N3 clockwise seen from S12

SMILES: C[S@@](=O)[C@@H](COC(F)(F)F)N=O

Atoms in the order of the SMILES: C9, S12, O4, C14, C16, O17, C7, F13, F11, F8, N3, O15

---

atom  x (Å)   y (Å)   z (Å)
C1    -1.153  -0.292  0.759
H2    -0.062  -1.019  2.602
C3    0.842   0.419   1.096
N4    0.765   0.886   -2.248
H5    0.754   1.876   -2.097
H6    -0.533  1.662   -0.207
O7    0.252   -1.187  -1.536
H8    1.110   0.520   -3.116
H9    0.787   1.222   1.828
C10   -0.199  0.639   -0.042
H11   0.447   -1.729  1.048
C12   0.273   0.020   -1.330
H13   1.876   0.282   0.788
H14   -1.781  0.318   1.406
C15   0.060   -0.838  1.537
O16   -1.999  -1.161  0.076
H17   -1.440  -1.620  -0.565

Bonds of each atom but hydrogen, with their lengths:
C1: C10 1.555, H14 1.089, C15 1.541, O16 1.392
C3: H9 1.088, C10 1.558, H13 1.088, C15 1.545
N4: H5 1.002, H8 1.003, C12 1.355
O7: C12 1.225
C10: C1 1.555, C3 1.558, H6 1.089, C12 1.505
C12: N4 1.355, O7 1.225, C10 1.505
C15: C1 1.541, H2 1.087, C3 1.545, H11 1.088
O16: C1 1.392, H17 0.966

Double bond: O7=C12

SMILES: NC(=O)[C@@H]1CC[C@@H]1O

Atoms in the order of the SMILES: N4, C12, O7, C10, C3, C15, C1, O16